Computed conformers (gas phase, atoms numbered as in the SMILES, hydrogens last, machine-learned potential, ±0.004 eV)

N[C@H](/C(Cc1cccc2ccccc12)=N\O)n1ccnc1F:

| conformer | shape | energy above the lowest (eV) |
| --- | --- | --- |
| 1 | H23-N1-C2-C3 -75°; N1-C2-C3-C4 -93°; C2-C3-C4-C5 52°; C3-C4-C5-C6 -111°; C3-N15-O16-H35 177° | 0.000 |
| 2 | H23-N1-C2-C3 -64°; N1-C2-C3-C4 -109°; C2-C3-C4-C5 -62°; C3-C4-C5-C6 120°; C3-N15-O16-H35 177°; hydrogen bond N1-H···O16 2.28 Å | 0.103 |
| 3 | H23-N1-C2-C3 -55°; N1-C2-C3-C4 -101°; C2-C3-C4-C5 171°; C3-C4-C5-C6 107°; C3-N15-O16-H35 178° | 0.111 |
| 4 | H23-N1-C2-C3 -174°; N1-C2-C3-C4 -111°; C2-C3-C4-C5 -60°; C3-C4-C5-C6 120°; C3-N15-O16-H35 177°; hydrogen bond N1-H···O16 2.19 Å | 0.139 |
| 5 | H23-N1-C2-C3 -175°; N1-C2-C3-C4 -54°; C2-C3-C4-C5 64°; C3-C4-C5-C6 -117°; C3-N15-O16-H35 -178° | 0.145 |

N[C@H]([C@H](F)C(=O)c1nc(NC(=O)O)no1)C(F)(F)F:

| conformer | shape | energy above the lowest (eV) |
| --- | --- | --- |
| 1 | H20-N1-C2-C3 -176°; N1-C2-C3-F4 -55°; C2-C3-C5-O6 119°; C3-C5-C7-N8 -4°; N8-C9-N10-C11 -180°; hydrogen bond O13-H···N14 1.84 Å | 0.000 |
| 2 | H20-N1-C2-C3 -169°; N1-C2-C3-F4 160°; C2-C3-C5-O6 -118°; C3-C5-C7-N8 -8°; N8-C9-N10-C11 180° | 0.015 |
| 3 | H20-N1-C2-C3 63°; N1-C2-C3-F4 -55°; C2-C3-C5-O6 119°; C3-C5-C7-N8 -4°; N8-C9-N10-C11 -180° | 0.032 |
| 4 | H20-N1-C2-C3 45°; N1-C2-C3-F4 -50°; C2-C3-C5-O6 121°; C3-C5-C7-N8 -4°; N8-C9-N10-C11 25° | 0.047 |
| 5 | H20-N1-C2-C3 -169°; N1-C2-C3-F4 153°; C2-C3-C5-O6 -115°; C3-C5-C7-N8 172°; N8-C9-N10-C11 -179° | 0.054 |

N[C@H]([C@@H](F)C(=O)c1nc(NC(=O)O)no1)C(F)(F)F:

| conformer | shape | energy above the lowest (eV) |
| --- | --- | --- |
| 1 | H20-N1-C2-C3 -177°; N1-C2-C3-F4 -68°; C2-C3-C5-O6 -120°; C3-C5-C7-N8 8°; N8-C9-N10-C11 -27° | 0.000 |
| 2 | H20-N1-C2-C3 63°; N1-C2-C3-F4 141°; C2-C3-C5-O6 -113°; C3-C5-C7-N8 -1°; N8-C9-N10-C11 -31°; hydrogen bond N1-H···N8 2.19 Å | 0.033 |
| 3 | H20-N1-C2-C3 -177°; N1-C2-C3-F4 -66°; C2-C3-C5-O6 -117°; C3-C5-C7-N8 -172°; N8-C9-N10-C11 180° | 0.043 |
| 4 | H20-N1-C2-C3 -174°; N1-C2-C3-F4 -62°; C2-C3-C5-O6 77°; C3-C5-C7-N8 -173°; N8-C9-N10-C11 -178° | 0.052 |
| 5 | H20-N1-C2-C3 -73°; N1-C2-C3-F4 -48°; C2-C3-C5-O6 7°; C3-C5-C7-N8 -18°; N8-C9-N10-C11 -175° | 0.073 |

N[C@H](C(F)F)n1nnnc1C(F)F:

| conformer | shape | energy above the lowest (eV) |
| --- | --- | --- |
| 1 | H14-N1-C2-C3 66°; N1-C2-C3-F4 -57°; N1-C2-N6-N7 47°; N9-C10-C11-F12 -117° | 0.000 |
| 2 | H14-N1-C2-C3 56°; N1-C2-C3-F4 60°; N1-C2-N6-N7 63°; N9-C10-C11-F12 121° | 0.038 |
| 3 | H14-N1-C2-C3 56°; N1-C2-C3-F4 -52°; N1-C2-N6-N7 -162°; N9-C10-C11-F12 -127° | 0.062 |
| 4 | H14-N1-C2-C3 -166°; N1-C2-C3-F4 69°; N1-C2-N6-N7 -106°; N9-C10-C11-F12 132° | 0.079 |
| 5 | H14-N1-C2-C3 -82°; N1-C2-C3-F4 -48°; N1-C2-N6-N7 131°; N9-C10-C11-F12 130° | 0.103 |

18
N[C@H](C(F)F)n1nnnc1C(F)F conformer 1, 0.000 eV
N -2.108 0.271 -0.764
C -0.895 -0.339 -0.337
C -1.234 -1.505 0.583
F -1.976 -1.071 1.626
F -0.100 -2.043 1.080
N 0.043 0.573 0.341
N -0.374 1.414 1.304
N 0.663 2.062 1.712
N 1.775 1.669 1.039
C 1.367 0.747 0.200
C 2.247 0.073 -0.792
F 1.811 0.355 -2.050
F 2.190 -1.271 -0.654
H -2.589 0.700 0.015
H -1.945 0.968 -1.475
H -0.354 -0.740 -1.191
H -1.794 -2.270 0.049
H 3.274 0.408 -0.686

18
N[C@H](C(F)F)n1nnnc1C(F)F conformer 2, 0.038 eV
N -1.814 -0.681 -0.834
C -0.811 -0.432 0.163
C -1.354 0.038 1.511
F -2.184 -0.925 1.979
F -0.338 0.170 2.390
N 0.105 0.584 -0.327
N -0.345 1.823 -0.585
N 0.659 2.501 -1.028
N 1.776 1.733 -1.072
C 1.409 0.552 -0.635
C 2.315 -0.623 -0.509
F 2.339 -1.054 0.775
F 1.849 -1.649 -1.261
H -2.391 0.138 -0.980
H -2.405 -1.449 -0.550
H -0.234 -1.337 0.340
H -1.898 0.980 1.449
H 3.322 -0.369 -0.826

18
N[C@H](C(F)F)n1nnnc1C(F)F conformer 3, 0.062 eV
N 1.486 1.020 0.260
C 1.154 -0.170 -0.419
C 0.933 0.099 -1.904
F 0.045 1.114 -2.044
F 2.093 0.480 -2.467
N -0.057 -0.888 0.072
N -0.206 -2.179 -0.276
N -1.332 -2.580 0.210
N -1.944 -1.579 0.879
C -1.145 -0.538 0.781
C -1.487 0.755 1.438
F -1.438 1.785 0.559
F -0.609 1.038 2.433
H 0.799 1.749 0.144
H 1.694 0.880 1.235
H 1.954 -0.902 -0.330
H 0.548 -0.775 -2.428
H -2.487 0.691 1.858

18
N[C@H](C(F)F)n1nnnc1C(F)F conformer 4, 0.079 eV
N -0.693 0.126 -1.927
C 0.039 -0.704 -1.034
C -0.918 -1.590 -0.241
F -1.461 -2.482 -1.092
F -0.222 -2.278 0.692
N 0.957 0.004 -0.117
N 2.281 -0.065 -0.353
N 2.864 0.697 0.507
N 1.954 1.285 1.320
C 0.784 0.845 0.918
C -0.486 1.251 1.577
F -1.403 1.636 0.644
F -1.035 0.214 2.250
H -0.098 0.557 -2.617
H -1.229 0.836 -1.449
H 0.697 -1.364 -1.594
H -1.720 -1.042 0.251
H -0.310 2.074 2.264

N[C@H]([C@]12CCC[C@H]1NCN2)S(N)(=O)=O:

| conformer | shape | energy above the lowest (eV) |
| --- | --- | --- |
| 1 | H15-N1-C2-C3 69°; N1-C2-C3-C4 65°; N1-C2-S11-N12 -167°; C2-S11-N12-H29 82°; hydrogen bond N8-H···O14 2.20 Å; hydrogen bond N12-H···N10 2.07 Å | 0.000 |
| 2 | H15-N1-C2-C3 72°; N1-C2-C3-C4 59°; N1-C2-S11-N12 67°; C2-S11-N12-H29 78°; hydrogen bond N10-H···O14 2.01 Å; hydrogen bond N12-H···N8 2.06 Å | 0.084 |
| 3 | H15-N1-C2-C3 71°; N1-C2-C3-C4 -69°; N1-C2-S11-N12 -68°; C2-S11-N12-H29 -109° | 0.125 |
| 4 | H15-N1-C2-C3 -168°; N1-C2-C3-C4 -175°; N1-C2-S11-N12 64°; C2-S11-N12-H29 -67°; hydrogen bond N10-H···N1 2.19 Å | 0.152 |
| 5 | H15-N1-C2-C3 61°; N1-C2-C3-C4 180°; N1-C2-S11-N12 71°; C2-S11-N12-H29 112° | 0.190 |

N[C@H]([C@@]12CCC[C@H]1NCN2)S(N)(=O)=O:

| conformer | shape | energy above the lowest (eV) |
| --- | --- | --- |
| 1 | H15-N1-C2-C3 178°; N1-C2-C3-C4 78°; N1-C2-S11-N12 -55°; C2-S11-N12-H29 121°; hydrogen bond N8-H···O13 2.23 Å | 0.000 |
| 2 | H15-N1-C2-C3 65°; N1-C2-C3-C4 68°; N1-C2-S11-N12 -166°; C2-S11-N12-H29 152°; hydrogen bond N12-H···N8 2.02 Å | 0.007 |
| 3 | H15-N1-C2-C3 179°; N1-C2-C3-C4 74°; N1-C2-S11-N12 -172°; C2-S11-N12-H29 -84°; hydrogen bond N12-H···N8 2.11 Å | 0.029 |
| 4 | H15-N1-C2-C3 67°; N1-C2-C3-C4 -38°; N1-C2-S11-N12 -57°; C2-S11-N12-H29 120°; hydrogen bond N10-H···O14 2.06 Å | 0.115 |
| 5 | H15-N1-C2-C3 79°; N1-C2-C3-C4 83°; N1-C2-S11-N12 73°; C2-S11-N12-H29 90°; hydrogen bond N12-H···N8 2.17 Å | 0.155 |